Computed positions (bohr) and forces (hartree/bohr, ±0.00018), distorted molecules. Atoms in the order of the SMILES, hydrogens last

**OCCOC[SiH3]**

Energy above the relaxed shape: 0.0056 hartree

Positions:
O1 -4.235 0.972 2.920
C2 -2.475 -0.822 3.628
C3 -1.063 -1.895 1.370
O4 0.140 0.134 0.271
C5 1.364 -0.562 -2.026
Si6 3.021 2.319 -3.443
H7 -3.405 2.210 1.848
H8 -1.129 0.023 5.006
H9 -3.421 -2.263 4.653
H10 -2.443 -2.670 0.050
H11 0.324 -3.291 1.923
H12 2.864 -1.976 -1.678
H13 0.036 -1.340 -3.402
H14 4.274 1.617 -5.793
H15 4.883 3.374 -1.540
H16 1.125 4.276 -3.992

Forces:
O1 -0.0137 0.0189 -0.0140
C2 0.0309 0.0053 0.0101
C3 -0.0189 -0.0012 0.0166
O4 0.0178 0.0185 -0.0240
C5 0.0157 0.0114 -0.0014
Si6 -0.0035 0.0035 0.0207
H7 -0.0028 -0.0090 0.0069
H8 -0.0006 -0.0052 -0.0098
H9 -0.0122 -0.0156 0.0053
H10 -0.0006 -0.0064 -0.0012
H11 0.0019 -0.0099 0.0034
H12 -0.0076 -0.0002 0.0010
H13 -0.0024 -0.0023 0.0015
H14 0.0040 -0.0033 -0.0044
H15 -0.0074 -0.0061 -0.0101
H16 -0.0007 0.0014 -0.0007

**C#CCC/C(Cc1ccccc1)=N\O**

Energy above the relaxed shape: 0.0209 hartree

Positions:
C1 5.823 4.296 -1.229
C2 3.870 4.801 -0.170
C3 1.519 5.427 1.326
C4 -0.378 3.129 1.023
C5 0.616 0.879 2.432
C6 1.730 -1.301 0.998
C7 -0.210 -2.557 -0.675
C8 -2.263 -3.812 0.406
C9 -4.073 -4.963 -1.107
C10 -3.859 -4.865 -3.728
C11 -1.827 -3.609 -4.820
C12 -0.015 -2.461 -3.297
N13 0.584 0.664 4.840
O14 -0.498 2.815 5.988
H15 7.557 3.876 -2.146
H16 1.838 5.884 3.048
H17 0.604 6.989 0.171
H18 -0.747 2.591 -0.930
H19 -2.151 3.730 1.879
H20 3.285 -0.596 -0.157
H21 2.492 -2.645 2.358
H22 -2.431 -3.883 2.443
H23 -5.648 -5.939 -0.247
H24 -5.267 -5.757 -4.907
H25 -1.648 -3.521 -6.853
H26 1.565 -1.483 -4.151
H27 -0.423 2.375 7.744

Forces:
C1 0.0004 -0.0003 -0.0011
C2 -0.0124 0.0082 0.0250
C3 -0.0292 -0.0386 -0.1792
C4 0.0077 0.0103 0.0194
C5 -0.0025 -0.0018 0.0000
C6 0.0002 0.0000 0.0002
C7 -0.0003 0.0000 0.0003
C8 0.0003 -0.0001 -0.0006
C9 0.0000 -0.0001 -0.0003
C10 0.0002 0.0003 0.0002
C11 -0.0006 -0.0003 -0.0001
C12 0.0001 0.0001 0.0004
N13 0.0009 -0.0006 -0.0002
O14 -0.0003 0.0004 0.0000
H15 -0.0007 -0.0002 -0.0012
H16 0.0212 0.0294 0.1151
H17 0.0105 -0.0114 0.0226
H18 0.0054 0.0062 -0.0005
H19 -0.0013 -0.0018 -0.0002
H20 0.0001 0.0000 -0.0002
H21 0.0000 0.0001 0.0000
H22 0.0000 0.0001 0.0003
H23 0.0000 0.0001 0.0000
H24 0.0000 -0.0001 0.0000
H25 0.0000 0.0000 0.0000
H26 0.0003 0.0001 -0.0001
H27 0.0000 0.0000 0.0000

**C[S@](=O)C(=N)Cc1ccc(C(F)(F)F)cc1**

Energy above the relaxed shape: 0.2772 hartree

Positions:
C1 -4.111 -3.214 -1.478
S2 -2.935 -4.652 -4.000
O3 -2.749 -7.310 -3.599
C4 0.625 -3.665 -3.220
N5 2.113 -5.650 -2.616
C6 1.459 -0.859 -3.818
C7 1.389 0.010 -1.162
C8 0.463 2.818 -1.285
C9 -0.205 4.052 0.788
C10 0.840 3.438 2.855
C11 0.604 4.774 5.235
F12 0.371 7.588 5.110
F13 -1.510 4.561 6.804
F14 2.397 4.642 7.033
C15 2.091 1.327 2.932
C16 2.158 -0.182 1.173
H17 -3.872 -1.156 -1.401
H18 -3.093 -3.518 0.310
H19 -6.136 -3.338 -1.490
H20 0.851 -7.086 -2.483
H21 3.385 -1.290 -4.281
H22 0.164 -0.130 -5.015
H23 -0.526 3.673 -2.808
H24 -0.760 6.082 0.692
H25 2.947 0.231 4.615
H26 2.935 -2.307 1.111

Forces:
C1 -0.0155 0.0546 0.0695
S2 0.0661 0.0432 -0.0551
O3 -0.0066 -0.0629 0.0137
C4 0.0213 -0.0650 -0.0232
N5 -0.0486 0.0928 -0.0185
C6 0.0381 -0.1310 0.0866
C7 -0.0646 0.2113 -0.0851
C8 -0.0275 -0.0785 -0.0421
C9 -0.0368 0.1198 -0.0717
C10 0.0212 0.0145 0.1453
C11 -0.0362 0.1250 0.1128
F12 0.0153 -0.0465 -0.0367
F13 0.0009 -0.0370 -0.0394
F14 0.0159 -0.0257 -0.0338
C15 0.0587 -0.0096 0.2069
C16 0.0646 -0.2652 -0.1438
H17 0.0052 0.0034 -0.0225
H18 -0.0130 -0.0218 -0.0020
H19 -0.0102 -0.0137 0.0110
H20 -0.0054 -0.0171 0.0010
H21 0.0103 0.0154 -0.0200
H22 -0.0293 0.0337 -0.0376
H23 0.0070 -0.0047 -0.0332
H24 -0.0128 -0.0206 -0.0061
H25 -0.0153 0.0443 -0.0105
H26 -0.0031 0.0412 0.0343

**CC(C)C/C(Br)=N/O**

Energy above the relaxed shape: 0.1366 hartree

Positions:
C1 2.759 0.919 -0.432
C2 0.669 -0.351 -1.732
C3 0.071 0.575 -4.109
C4 -1.698 -0.516 -0.164
C5 -1.441 -1.217 2.298
Br6 -0.645 -4.729 2.906
N7 -1.975 0.160 4.408
O8 -1.595 -1.245 6.652
H9 1.952 2.951 0.024
H10 3.272 0.572 1.610
H11 4.334 1.369 -1.396
H12 1.435 -1.993 -1.724
H13 -0.257 2.579 -4.200
H14 2.189 0.582 -5.524
H15 -1.179 -0.303 -5.324
H16 -2.667 1.613 0.041
H17 -3.063 -1.288 -1.151
H18 -1.650 0.276 7.864

Forces:
C1 -0.0517 0.0990 0.0914
C2 -0.0221 0.0354 0.0732
C3 0.0949 0.0574 -0.1151
C4 0.0143 0.1440 -0.0146
C5 -0.0135 -0.0213 0.1612
Br6 0.0030 0.0043 -0.0070
N7 0.0215 -0.0403 -0.0668
O8 -0.0041 0.0586 0.0185
H9 0.0143 -0.0241 -0.0117
H10 -0.0081 -0.0212 -0.0252
H11 0.0551 0.0014 -0.0414
H12 0.0317 -0.1293 -0.0181
H13 -0.0088 0.0106 0.0071
H14 -0.0596 -0.0040 0.0399
H15 -0.0305 -0.0260 -0.0145
H16 0.0302 -0.0421 -0.0064
H17 -0.0672 -0.0567 -0.0447
H18 0.0005 -0.0456 -0.0257

**N[C@H](CO)COC(F)(F)F**

Energy above the relaxed shape: 0.0107 hartree

Positions:
N1 1.078 1.412 -2.751
C2 -0.161 -0.715 -1.658
C3 -2.737 -0.723 -2.799
O4 -4.087 1.511 -2.323
C5 -0.235 -0.408 1.178
O6 2.312 -0.379 2.000
C7 2.634 -0.064 4.452
F8 5.033 -0.117 4.990
F9 1.488 -1.824 5.857
F10 1.801 2.172 5.287
H11 2.767 1.727 -1.839
H12 1.544 0.955 -4.610
H13 0.715 -2.515 -2.081
H14 -2.802 -1.201 -4.772
H15 -3.975 -2.272 -1.893
H16 -2.905 2.788 -2.756
H17 -1.112 1.437 1.587
H18 -1.266 -1.951 1.998

Forces:
N1 0.0378 0.0124 -0.0237
C2 -0.0046 -0.0082 0.0035
C3 -0.0565 -0.0403 0.0323
O4 -0.0025 -0.0027 0.0005
C5 -0.0146 0.0191 -0.0152
O6 0.0082 -0.0063 -0.0066
C7 -0.0038 0.0091 0.0198
F8 0.0228 -0.0068 -0.0018
F9 -0.0044 -0.0031 -0.0024
F10 -0.0104 0.0045 -0.0019
H11 -0.0108 -0.0001 -0.0079
H12 -0.0038 0.0090 0.0202
H13 0.0063 -0.0080 -0.0012
H14 0.0109 0.0011 -0.0140
H15 0.0210 0.0187 -0.0105
H16 0.0070 0.0170 -0.0022
H17 0.0012 -0.0098 0.0032
H18 -0.0039 -0.0058 0.0079

**CC#CCOCOC[N+](=O)[O-]**

Energy above the relaxed shape: 0.0365 hartree

Positions:
C1 3.831 6.244 -3.260
C2 2.949 3.648 -2.973
C3 2.216 1.501 -2.746
C4 1.317 -1.094 -2.427
O5 -1.264 -1.217 -1.654
C6 -1.703 -0.156 0.709
O7 -0.601 -1.612 2.680
C8 -1.667 -3.947 2.983
N9 -4.059 -3.859 4.590
O10 -4.917 -1.820 5.196
O11 -4.833 -5.679 5.049
H12 4.377 6.616 -5.206
H13 5.452 6.602 -2.048
H14 2.341 7.565 -2.749
H15 1.394 -2.106 -4.213
H16 2.508 -2.083 -1.064
H17 -3.742 -0.063 0.940
H18 -0.844 1.703 0.889
H19 -0.393 -5.169 4.021
H20 -2.261 -4.829 1.220

Forces:
C1 -0.0003 0.0003 0.0000
C2 -0.0008 -0.0020 0.0003
C3 0.0008 0.0019 -0.0004
C4 -0.0005 -0.0005 0.0002
O5 0.0003 -0.0002 -0.0007
C6 0.0005 -0.0004 0.0015
O7 0.0032 0.0008 -0.0027
C8 0.0057 0.0112 -0.0042
N9 0.1143 0.2435 -0.0688
O10 -0.0030 0.0315 0.0024
O11 -0.1204 -0.2858 0.0717
H12 0.0002 0.0000 -0.0003
H13 0.0003 0.0000 0.0001
H14 -0.0001 0.0001 0.0000
H15 0.0001 0.0001 -0.0001
H16 0.0001 0.0001 0.0001
H17 -0.0002 0.0000 0.0002
H18 -0.0001 -0.0001 0.0000
H19 0.0003 -0.0004 0.0007
H20 -0.0004 -0.0002 0.0000